**Calculated bond lengths and angles (isolated molecules, atoms numbered as in the SMILES, hydrogens last)**

NS(=O)(=O)[C@@H]1CCC[C@@]2(OCC3CCCC3)[C@H](O)CCS[C@@H]2CC1

bond: length (Å)
- N1-S2: 1.651
- S2=O3: 1.429
- S2=O4: 1.430
- S2-C5: 1.786
- C5-C6: 1.533
- C6-C7: 1.541
- C7-C8: 1.536
- C8-C9: 1.538
- C9-O10: 1.424
- O10-C11: 1.417
- C11-C12: 1.517
- C12-C13: 1.548
- C13-C14: 1.530
- C14-C15: 1.527
- C15-C16: 1.529
- C9-C17: 1.544
- C17-O18: 1.417
- C17-C19: 1.526
- C19-C20: 1.519
- C20-S21: 1.804
- S21-C22: 1.808
- C22-C23: 1.536
- C23-C24: 1.524
- C24-C5: 1.531
- C22-C9: 1.541
- C16-C12: 1.546

angle: value (degrees)
- N1-S2-O3: 107.6
- N1-S2-O4: 107.4
- N1-S2-C5: 103.4
- O3-S2-O4: 121.2
- O3-S2-C5: 107.7
- O4-S2-C5: 108.2
- S2-C5-C6: 110.7
- S2-C5-C24: 109.0
- C6-C5-C24: 116.4
- C5-C6-C7: 116.0
- C6-C7-C8: 118.6
- C7-C8-C9: 118.3
- C8-C9-O10: 109.3
- C8-C9-C17: 110.0

C/N=C(/CBr)CC(=O)O

bond: length (Å)
- C1-N2: 1.456
- N2=C3: 1.271
- C3-C4: 1.495
- C4-Br5: 1.955
- C3-C6: 1.509
- C6-C7: 1.507
- C7=O8: 1.202
- C7-O9: 1.346

angle: value (degrees)
- C1-N2-C3: 118.9
- N2-C3-C4: 117.1
- N2-C3-C6: 125.9
- C4-C3-C6: 117.0
- C3-C4-Br5: 110.2
- C3-C6-C7: 111.6
- C6-C7-O8: 125.6
- C6-C7-O9: 111.4
- O8-C7-O9: 123.0

CC[C@@H]1CC=CC(=O)C1

bond: length (Å)
- C1-C2: 1.522
- C2-C3: 1.525
- C3-C4: 1.526
- C4-C5: 1.499
- C5=C6: 1.339
- C6-C7: 1.475
- C7=O8: 1.216
- C7-C9: 1.511
- C9-C3: 1.526

angle: value (degrees)
- C1-C2-C3: 114.1
- C2-C3-C4: 112.6
- C2-C3-C9: 110.8
- C4-C3-C9: 109.5
- C3-C4-C5: 112.3
- C4-C5-C6: 123.4
- C5-C6-C7: 121.5
- C6-C7-O8: 121.6
- C6-C7-C9: 116.1
- O8-C7-C9: 122.3
- C7-C9-C3: 112.5

O=C(O)C/C=C/C=N\F

bond: length (Å)
- O1=C2: 1.201
- C2-O3: 1.346
- C2-C4: 1.507
- C4-C5: 1.491
- C5=C6: 1.338
- C6-C7: 1.450
- C7=N8: 1.279
- N8-F9: 1.413

angle: value (degrees)
- O1-C2-O3: 123.2
- O1-C2-C4: 125.7
- O3-C2-C4: 111.1
- C2-C4-C5: 112.3
- C4-C5-C6: 123.6
- C5-C6-C7: 120.5
- C6-C7-N8: 128.5
- C7-N8-F9: 109.3